Computed heats of reaction (gas phase, 298.15 K, machine-learned potential, ±0.03 eV)

reaction: type; reaction enthalpy (eV); ΔG (eV)
- O=P(O)(O)OC=Cc1ccccc1 + O[N+](=O)[O-] (nitric acid) → O=[N+]([O-])c1cccc(C=COP(=O)(O)O)c1 + O (water): nitration of the aromatic ring with nitric acid; -1.327; -1.256
- COCNC(=O)CBr + C (methane) → CCBr (bromoethane) + COCNC=O: exchange of groups with methane; 0.359; 0.257